Enthalpies of isomers, calculated (isolated molecules, 298.15 K)

**C7H12O3 (±0.02 eV)**

isomer: enthalpy above the lowest of these (eV)
- C=CCOCOC[C@@H]1CO1: 3.639
- COCCC(=C=O)COC: 2.899
- CC(=O)CCOC[C@@H]1CO1: 2.632
- COC[C@@H]1CC[C@H]1C(=O)O: 1.457
- COC(=O)OCC1CCC1: 1.414
- CC(=O)OC1CCOCC1: 0.680
- CC(C)C[C@@H](C=O)C(=O)O: 0.452
- CC(=O)CC(=O)OC(C)C: 0.385
- CC(C)(C)CC(=O)C(=O)O: 0.285
- CC(=O)OC(=O)CC(C)C: 0.138
- CC(=O)CCCCC(=O)O: 0.075
- CC(=O)C(C)(C)CC(=O)O: 0.000

**C9H11NO2 (±0.01 eV)**

- CC(=O)C[C@@H]1CC[C@H](C#N)C1=O: 0.067
- CC(=O)C[C@@H]1CC[C@@H](C#N)C1=O: 0.000

**C14H22N4O3S2 (±0.014 eV)**

- NNc1ccc(NS(=O)(=O)[C@@]23NCSC[C@H]2CCCCO3)cc1: 0.152
- NNc1ccc(NS(=O)(=O)[C@@]23NCSC[C@@H]2CCCCO3)cc1: 0.000

**C19H26N2O3 (±0.015 eV)**

- COC(=O)c1ccc(NC(=O)[C@@H]2CCCC[C@@]34CCC[C@H]3C[C@H]24)[nH]1: 1.753
- COC(=O)c1ccc(NC(=O)[C@@H]2CCCC[C@]34CCC[C@@H]3C[C@@H]24)[nH]1: 1.717
- COC(=O)c1ccc(NC(=O)[C@@H]2CCCC[C@@]34CCC[C@H]3C[C@@H]24)[nH]1: 1.065
- COC(=O)c1ccc(NC(=O)[C@@H]2CCCC[C@@]34CCC[C@@H]3C[C@@H]24)[nH]1: 0.000

**C3H10BP (±0.011 eV)**

- BCP(C)C: 0.407
- CBP(C)C: 0.000

**C15H16N2O2 (±0.013 eV)**

- COc1cc(/N=C\[C@@H]2CCCO2)c2cnccc2c1: 0.074
- COc1cc(/N=C/[C@@H]2CCCO2)c2cnccc2c1: 0.000

**C5H8O4S2 (±0.009 eV)**

- CS(=O)(=O)[C@@H](O)/C=C\C(=O)S: 0.080
- CS(=O)(=O)[C@@H](O)/C=C/C(=O)S: 0.000

**C4H8BNO2S (±0.018 eV)**

- CS(=O)(=O)BCCC#N: 4.082
- N#CCCSCB(O)O: 0.000